Bond strengths (computed, gas phase, 298.15 K, ±2 kJ/mol)

CC(C)CC#CCCO:

bond,radicals formed,bond dissociation enthalpy (kJ/mol)
C-C,[CH3] + C[CH]CC#CCCO,376.0
C-C,C[CH]C + [CH2]C#CCCO,324.6
C-C,[CH2]C(C)C + [C]#CCCO,523.7
C-C,[C]#CCC(C)C + [CH2]CO,526.2
C-C,[CH2]C#CCC(C)C + [CH2]O,319.9
C-O,[CH2]CC#CCC(C)C + [OH],403.0
C-H,[CH2]C(C)CC#CCCO + [H],424.7
C-H,C[C](C)CC#CCCO + [H],409.6
C-H,CC(C)[CH]C#CCCO + [H],375.0
C-H,CC(C)CC#C[CH]CO + [H],377.3
C-H,CC(C)CC#CC[CH]O + [H],400.3
O-H,CC(C)CC#CCC[O] + [H],443.2

CC(C)CC#CCCc1ccccc1:

bond,radicals formed,bond dissociation enthalpy (kJ/mol)
C-C,[CH3] + C[CH]CC#CCCc1ccccc1,374.7
C-C,C[CH]C + [CH2]C#CCCc1ccccc1,326.1
C-C,[CH2]C(C)C + [C]#CCCc1ccccc1,526.6
C-C,[C]#CCC(C)C + [CH2]Cc1ccccc1,525.4
C-C,[CH2]C#CCC(C)C + [CH2]c1ccccc1,280.0
C-C,[CH2]CC#CCC(C)C + [c]1ccccc1,437.0
C-H,[CH2]C(C)CC#CCCc1ccccc1 + [H],425.8
C-H,C[C](C)CC#CCCc1ccccc1 + [H],409.4
C-H,CC(C)[CH]C#CCCc1ccccc1 + [H],373.7
C-H,CC(C)CC#C[CH]Cc1ccccc1 + [H],373.6
C-H,CC(C)CC#CC[CH]c1ccccc1 + [H],373.3
C-H,CC(C)CC#CCCc1[c]cccc1 + [H],469.9
C-H,CC(C)CC#CCCc1c[c]ccc1 + [H],470.6
C-H,CC(C)CC#CCCc1cc[c]cc1 + [H],472.5

CC(C)CC#CCN:

bond,radicals formed,bond dissociation enthalpy (kJ/mol)
C-C,[CH3] + C[CH]CC#CCN,375.8
C-C,C[CH]C + [CH2]C#CCN,322.8
C-C,[CH2]C(C)C + [C]#CCN,521.8
C-C,[C]#CCC(C)C + [CH2]N,486.2
C-N,[CH2]C#CCC(C)C + [NH2],306.9
C-H,[CH2]C(C)CC#CCN + [H],426.3
C-H,C[C](C)CC#CCN + [H],409.7
C-H,CC(C)[CH]C#CCN + [H],373.6
C-H,CC(C)CC#C[CH]N + [H],342.6
N-H,CC(C)CC#CC[NH] + [H],422.9

CC(C)CC#CCN(C)C:

bond,radicals formed,bond dissociation enthalpy (kJ/mol)
C-C,[CH3] + C[CH]CC#CCN(C)C,375.9
C-C,C[CH]C + [CH2]C#CCN(C)C,324.2
C-C,[CH2]C(C)C + [C]#CCN(C)C,521.7
C-C,[C]#CCC(C)C + [CH2]N(C)C,484.3
C-N,[CH2]C#CCC(C)C + C[N]C,283.5
C-N,C[N]CC#CCC(C)C + [CH3],336.9
C-H,[CH2]C(C)CC#CCN(C)C + [H],426.3
C-H,C[C](C)CC#CCN(C)C + [H],409.1
C-H,CC(C)[CH]C#CCN(C)C + [H],374.0
C-H,CC(C)CC#C[CH]N(C)C + [H],341.9
C-H,[CH2]N(C)CC#CCC(C)C + [H],390.2

CC(C)CC#CCO:

bond,radicals formed,bond dissociation enthalpy (kJ/mol)
C-C,[CH3] + C[CH]CC#CCO,376.9
C-C,C[CH]C + [CH2]C#CCO,324.1
C-C,[CH2]C(C)C + [C]#CCO,525.6
C-C,[C]#CCC(C)C + [CH2]O,498.5
C-O,[CH2]C#CCC(C)C + [OH],337.1
C-H,[CH2]C(C)CC#CCO + [H],426.3
C-H,C[C](C)CC#CCO + [H],409.5
C-H,CC(C)[CH]C#CCO + [H],374.6
C-H,CC(C)CC#C[CH]O + [H],349.4
O-H,CC(C)CC#CC[O] + [H],443.2

CC(C)CC#CCS(C)(=O)=O:

bond,radicals formed,bond dissociation enthalpy (kJ/mol)
C-C,[CH3] + C[CH]CC#CCS(C)(=O)=O,375.6
C-C,C[CH]C + [CH2]C#CCS(C)(=O)=O,328.3
C-C,[CH2]C(C)C + [C]#CCS(C)(=O)=O,535.2
C-C,[C]#CCC(C)C + [CH2]S(C)(=O)=O,530.1
C-S,[CH2]C#CCC(C)C + C[S](=O)=O,250.8
C-S,CC(C)CC#CC[S](=O)=O + [CH3],304.5
C-H,[CH2]C(C)CC#CCS(C)(=O)=O + [H],426.7
C-H,C[C](C)CC#CCS(C)(=O)=O + [H],409.9
C-H,CC(C)[CH]C#CCS(C)(=O)=O + [H],376.2
C-H,CC(C)CC#C[CH]S(C)(=O)=O + [H],377.5
C-H,[CH2]S(=O)(=O)CC#CCC(C)C + [H],438.1

CCC#CCC#N:

bond,radicals formed,bond dissociation enthalpy (kJ/mol)
C-C,[CH3] + [CH2]C#CCC#N,332.2
C-C,[CH2]C + [C]#CCC#N,526.7
C-C,[C]#CCC + [CH2]C#N,477.1
C-C,[CH2]C#CCC + [C]#N,442.2
C-H,[CH2]CC#CCC#N + [H],429.0
C-H,C[CH]C#CCC#N + [H],372.2
C-H,CCC#C[CH]C#N + [H],347.3

CCC#CCC1CC1:

bond,radicals formed,bond dissociation enthalpy (kJ/mol)
C-C,[CH3] + [CH2]C#CCC1CC1,327.7
C-C,[CH2]C + [C]#CCC1CC1,518.3
C-C,[C]#CCC + [CH2]C1CC1,507.9
C-C,[CH2]C#CCC + [CH]1CC1,364.4
C-H,[CH2]CC#CCC1CC1 + [H],428.2
C-H,C[CH]C#CCC1CC1 + [H],369.5
C-H,CCC#C[CH]C1CC1 + [H],360.1
C-H,CCC#CC[C]1CC1 + [H],447.2
C-H,CCC#CCC1[CH]C1 + [H],455.5